Electron affinities of radicals, computed (isolated molecules, 298.15 K, ±0.6 kcal/mol)

radical,anion,electron affinity (kcal/mol)
[NH]Cc1cccc(C(=O)C[N+](=O)[O-])c1,[NH-]Cc1cccc(C(=O)C[N+](=O)[O-])c1,37.5
[O]C(=O)N1CCN(Cc2ccccc2)CC1,O=C([O-])N1CCN(Cc2ccccc2)CC1,78.7